Relaxed molecules, calculated positions (Å). Atoms in the order of the SMILES, hydrogens last

| atom | x (Å) | y (Å) | z (Å) |
| --- | --- | --- | --- |
| O1 | -1.158 | 1.670 | -1.276 |
| C2 | -0.956 | 1.117 | -0.224 |
| C3 | -1.880 | 1.273 | 0.959 |
| Cl4 | -2.405 | -0.322 | 1.549 |
| N5 | 0.196 | 0.351 | 0.043 |
| C6 | 0.493 | -0.572 | -0.780 |
| C7 | 1.735 | -1.371 | -0.582 |
| O8 | 2.483 | -0.952 | 0.523 |
| H9 | -2.756 | 1.833 | 0.659 |
| H10 | -1.359 | 1.768 | 1.774 |
| H11 | -0.140 | -0.809 | -1.636 |
| H12 | 1.448 | -2.423 | -0.481 |
| H13 | 2.335 | -1.293 | -1.494 |
| H14 | 1.962 | -0.269 | 0.964 |

SMILES: O=C(CCl)/N=C/CO


| atom | x (Å) | y (Å) | z (Å) |
| --- | --- | --- | --- |
| C1 | 1.585 | 2.319 | 2.459 |
| O2 | 1.485 | 1.163 | 3.276 |
| C3 | 2.090 | 0.053 | 2.668 |
| C4 | 1.273 | -0.571 | 1.545 |
| O5 | 1.827 | -1.191 | 0.665 |
| C6 | -0.232 | -0.469 | 1.632 |
| C7 | -0.894 | -0.865 | 0.330 |
| C8 | -0.619 | 0.151 | -0.759 |
| O9 | -0.074 | 1.213 | -0.520 |
| C10 | -1.062 | -0.179 | -2.119 |
| C11 | -1.657 | -1.328 | -2.584 |
| C12 | -1.940 | -1.270 | -3.970 |
| C13 | -1.552 | -0.076 | -4.520 |
| S14 | -0.847 | 0.972 | -3.376 |
| H15 | 1.121 | 2.164 | 1.481 |
| H16 | 1.071 | 3.120 | 2.981 |
| H17 | 2.633 | 2.595 | 2.315 |
| H18 | 3.080 | 0.290 | 2.269 |
| H19 | 2.206 | -0.710 | 3.441 |
| H20 | -0.508 | 0.539 | 1.933 |
| H21 | -0.548 | -1.130 | 2.444 |
| H22 | -0.535 | -1.839 | -0.004 |
| H23 | -1.977 | -0.941 | 0.451 |
| H24 | -1.877 | -2.179 | -1.958 |
| H25 | -2.403 | -2.065 | -4.532 |
| H26 | -1.646 | 0.234 | -5.548 |

SMILES: COCC(=O)CCC(=O)c1cccs1